# Electron affinities of radicals (computed, gas phase, 298.15 K, ±0.6 kcal/mol)

radical: anion, electron affinity (kcal/mol)
- CP(C)C12CCCC(OC(F)(F)F)C1[N]SC2: CP(C)C12CCCC(OC(F)(F)F)C1[N-]SC2, 28.3
- CP(C)C1([S])CCCCC1: CP(C)C1([S-])CCCCC1, 54.0
- CP(C)C1([S])CC1[N+](=O)[O-]: CP(C)C1([S-])CC1[N+](=O)[O-], 66.3
- [CH2]S(=O)(=O)C1(O)OC(F)(S)CCC1(S)P(C)C: [CH2-]S(=O)(=O)C1(O)OC(F)(S)CCC1(S)P(C)C, 68.4
- CP(C)C1(S)CCC(F)([S])OC1(O)S(C)(=O)=O: CP(C)C1(S)CCC(F)([S-])OC1(O)S(C)(=O)=O, 73.1
- CP(C)C1([S])CCC(F)(S)OC1(O)S(C)(=O)=O: CP(C)C1([S-])CCC(F)(S)OC1(O)S(C)(=O)=O, 74.1